Tautomers (calculated, gas phase, 298.15 K, ±0.4 kcal/mol)

tautomer A,tautomer B,ΔH (A to B) (kcal/mol),ΔG (A to B) (kcal/mol)
C=C(C)C=CC(=C)N,C=C(C)C=CC(C)=N,-3.5,-3.6